Enthalpies of isomers (calculated, isolated molecules, 298.15 K)

C8H10N2O3 (±0.2 kcal/mol):

| isomer | relative enthalpy (kcal/mol) |
| --- | --- |
| CC(=O)N[C@@H]1C=C[C@H]([N+](=O)[O-])C=C1 | 0.0 |
| CC(=O)N[C@@H]1C=C[C@@H]([N+](=O)[O-])C=C1 | 0.9 |

C10H15F4N2O2PS (±0.3 kcal/mol):

| isomer | relative enthalpy (kcal/mol) |
| --- | --- |
| C=C(OP(C)C)[C@]1(F)C[C@@H](C/C=N\O)SN1C(F)(F)F | 0.0 |
| C=C(OP(C)C)[C@]1(F)C[C@@H](C/C=N/O)SN1C(F)(F)F | 0.1 |
| C=C(OP(C)C)[C@]1(F)C[C@H](C/C=N\O)SN1C(F)(F)F | 0.6 |
| C=C(OP(C)C)[C@]1(F)C[C@H](C/C=N/O)SN1C(F)(F)F | 1.5 |

C9H12N2O3S (±0.7 kcal/mol):

| isomer | relative enthalpy (kcal/mol) |
| --- | --- |
| CS(=O)(=O)CC(=O)Nc1cccc(N)c1 | 0.0 |
| CS(=O)(=O)CNC(=O)c1cccc(N)c1 | 0.8 |
| CS(=O)(=O)CNc1cccc(C(N)=O)c1 | 2.9 |
| CC(=O)NCNS(=O)(=O)c1ccccc1 | 3.3 |
| CS(=O)(=O)c1cccc(NCC(N)=O)c1 | 4.4 |
| CS(=O)(=O)c1cccc(NC(=O)CN)c1 | 5.7 |
| CS(=O)(=O)c1cccc(C(=O)NCN)c1 | 6.2 |
| CC(=O)c1cccc(S(=O)(=O)NCN)c1 | 16.6 |

C17H21N5O2 (±0.3 kcal/mol):

| isomer | relative enthalpy (kcal/mol) |
| --- | --- |
| O=C(c1cc[nH]n1)N(C1CCC1)[C@H](O)[C@@H]1CCCc2ccnnc21 | 0.0 |
| O=C(c1cc[nH]n1)N(C1CCC1)[C@H](O)[C@H]1CCCc2ccnnc21 | 0.5 |

C18H23N3OS (±0.3 kcal/mol):

| isomer | relative enthalpy (kcal/mol) |
| --- | --- |
| CC(C)[C@]12CSCC[C@H]1[C@H](NC(=O)c1ccc(C#N)cc1N)C2 | 0.0 |
| CC(C)[C@]12CSCC[C@H]1[C@@H](NC(=O)c1ccc(C#N)cc1N)C2 | 3.0 |
| CC(C)[C@]12CSCC[C@@H]1[C@@H](NC(=O)c1ccc(C#N)cc1N)C2 | 9.7 |
| CC(C)[C@]12CSCC[C@@H]1[C@H](NC(=O)c1ccc(C#N)cc1N)C2 | 15.8 |

C10H10N4O (±0.2 kcal/mol):

| isomer | relative enthalpy (kcal/mol) |
| --- | --- |
| Cc1ccnc2c(N)cnc(/C=N\O)c12 | 0.0 |
| Cc1ccnc2c(N)cnc(/C=N/O)c12 | 0.3 |

C14H14F3N5O2 (±0.3 kcal/mol):

| isomer | relative enthalpy (kcal/mol) |
| --- | --- |
| NNc1cc(NCC=O)[nH]c1/C=C\c1ccc(OC(F)(F)F)cn1 | 0.0 |
| NNc1cc(NCC=O)[nH]c1/C=C/c1ccc(OC(F)(F)F)cn1 | 0.8 |

C17H27F3O2 (±0.3 kcal/mol):

| isomer | relative enthalpy (kcal/mol) |
| --- | --- |
| O[C@H]([C@H]1CCC[C@@H](C(F)(F)F)CC1)[C@]12CCCC[C@H]1OCC2 | 0.0 |
| O[C@H]([C@H]1CCC[C@H](C(F)(F)F)CC1)[C@@]12CCCC[C@H]1OCC2 | 0.5 |
| O[C@H]([C@H]1CCC[C@H](C(F)(F)F)CC1)[C@]12CCCC[C@H]1OCC2 | 3.2 |
| O[C@H]([C@H]1CCC[C@H](C(F)(F)F)CC1)[C@]12CCCC[C@@H]1OCC2 | 5.2 |